Relaxed molecules: calculated positions (Å); atoms in the order of the SMILES, hydrogens last

# CSc1cc([N+](=O)[O-])no1

C1: at (1.431, 0.670, 2.555)
S2: at (-0.328, 0.660, 2.159)
C3: at (-0.264, 0.165, 0.501)
C4: at (-1.257, -0.055, -0.405)
C5: at (-0.526, -0.423, -1.549)
N6: at (-1.096, -0.777, -2.840)
O7: at (-0.337, -1.077, -3.740)
O8: at (-2.318, -0.740, -2.900)
N9: at (0.770, -0.436, -1.393)
O10: at (0.941, -0.055, -0.068)
H11: at (1.960, 1.384, 1.932)
H12: at (1.857, -0.321, 2.443)
H13: at (1.484, 0.981, 3.596)
H14: at (-2.321, 0.024, -0.292)

# CC(=O)Cc1ccc(OC(F)(F)F)s1

C1: at (2.434, 1.344, 0.256)
C2: at (2.363, 1.007, -1.209)
O3: at (3.338, 0.690, -1.850)
C4: at (0.994, 1.097, -1.878)
C5: at (-0.107, 0.464, -1.089)
C6: at (-1.126, 1.078, -0.418)
C7: at (-1.977, 0.172, 0.275)
C8: at (-1.560, -1.111, 0.114)
O9: at (-2.180, -2.250, 0.584)
C10: at (-1.847, -2.623, 1.845)
F11: at (-0.543, -2.853, 1.972)
F12: at (-2.176, -1.700, 2.744)
F13: at (-2.505, -3.731, 2.113)
S14: at (-0.160, -1.248, -0.880)
H15: at (1.878, 2.256, 0.470)
H16: at (3.472, 1.451, 0.554)
H17: at (1.968, 0.545, 0.834)
H18: at (0.757, 2.158, -1.993)
H19: at (1.089, 0.664, -2.872)
H20: at (-1.266, 2.148, -0.425)
H21: at (-2.847, 0.443, 0.852)